Electron affinities of radicals, computed (isolated molecules, 298.15 K, ±2 kJ/mol)

radical: anion; electron affinity (kJ/mol)
- C=CC([N]C=CCc1ccccc1)C1CC1: C=CC([N-]C=CCc1ccccc1)C1CC1; 152
- CS(=O)(=O)[C]1NCC2OCCC12C(F)F: CS(=O)(=O)[C-]1NCC2OCCC12C(F)F; 165
- CP(CF)[N]C1CCCC1: CP(CF)[N-]C1CCCC1; 170
- CC(=O)OC(=O)[CH]C1CCC1: CC(=O)OC(=O)[CH-]C1CCC1; 230
- [CH2]C(=O)OC(=O)CC1CCC1: [CH2-]C(=O)OC(=O)CC1CCC1; 246
- [CH2]S(=O)(=O)C1NCC2OCCC21C(F)F: [CH2-]S(=O)(=O)C1NCC2OCCC21C(F)F; 258
- N#CC([O])(Cc1ccc(F)cc1)B(O)O: N#CC([O-])(Cc1ccc(F)cc1)B(O)O; 331
- O=CC1=Nc2ccc([N+](=O)[O-])cc2[N]1: O=Cc1nc2ccc([N+](=O)[O-])cc2[n-]1; 419